Torsional energies of BC[Si](C)(C)C (computed, isolated molecules, the rest relaxed at each angle, atoms numbered as in the SMILES, hydrogens last, machine-learned potential, ±0.1 kcal/mol)

B1-C2-Si3-C4 angle (degrees): torsional energy (kcal/mol)
- 0: 1.1
- 30: 0.4
- 60: 0.0
- 90: 0.4
- 120: 1.1
- 150: 0.4
- 180: 0.0
- 210: 0.4
- 240: 1.1
- 270: 0.4
- 300: 0.0
- 330: 0.4